## Computed reaction energies (isolated molecules, 298.15 K, machine-learned potential, ±2 kJ/mol)

| reaction | type | reaction enthalpy (kJ/mol) |
| --- | --- | --- |
| CC(F)CO + C (methane) -> CC(C)F + CO (methanol) | exchange of groups with methane | 24.2 |
| CC(S)CO + ClCl (chlorine) -> CC(S)C(O)Cl + Cl (hydrogen chloride) | chlorination of a saturated carbon | -144.7 |
| CCC(Br)CO + ClCl (chlorine) -> CC(Cl)C(Br)CO + Cl (hydrogen chloride) | chlorination of a saturated carbon | -121.3 |
| CCCC(Br)CO + C (methane) -> CCCC(C)Br + CO (methanol) | exchange of groups with methane | 27.6 |